Effects of one substituent (calculated, gas phase, 298.15 K, ±0.7 kcal/mol):

Bond dissociation enthalpy:

substituent      molecule                      product                               bond dissociation enthalpy (kcal/mol)
methylthio       CCc1ccc2ccc(SC)nc2c1          CCc1[c]c2nc(SC)ccc2cc1 + [H]          114.7
hydroxymethyl    CCc1ccc2ccc(CO)nc2c1          CCc1[c]c2nc(CO)ccc2cc1 + [H]          114.8
aminomethyl      CCc1ccc2ccc(CN)nc2c1          CCc1[c]c2nc(CN)ccc2cc1 + [H]          114.7
carbamoyl        CCc1ccc2ccc(C(N)=O)nc2c1      CCc1[c]c2nc(C(N)=O)ccc2cc1 + [H]      114.7
dimethylamino    CCc1ccc2ccc(N(C)C)nc2c1       CCc1[c]c2nc(N(C)C)ccc2cc1 + [H]       114.5
isopropyl        CCc1ccc2ccc(C(C)C)nc2c1       CCc1[c]c2nc(C(C)C)ccc2cc1 + [H]       114.7
methoxy          CCc1ccc2ccc(OC)nc2c1          CCc1[c]c2nc(OC)ccc2cc1 + [H]          114.6
H                CCc1ccc2cccnc2c1              CCc1[c]c2ncccc2cc1 + [H]              114.8
hydroxy          CCc1ccc2ccc(O)nc2c1           CCc1[c]c2nc(O)ccc2cc1 + [H]           114.7
chloro           CCc1ccc2ccc(Cl)nc2c1          CCc1[c]c2nc(Cl)ccc2cc1 + [H]          115.1
acetoxy          CCc1ccc2ccc(OC(C)=O)nc2c1     CCc1[c]c2nc(OC(C)=O)ccc2cc1 + [H]     115.0
formyl           CCc1ccc2ccc(C=O)nc2c1         CCc1[c]c2nc(C=O)ccc2cc1 + [H]         115.0
methylsulfonyl   CCc1ccc2ccc(S(C)(=O)=O)nc2c1  CCc1[c]c2nc(S(C)(=O)=O)ccc2cc1 + [H]  115.0
cyano            CCc1ccc2ccc(C#N)nc2c1         CCc1[c]c2nc(C#N)ccc2cc1 + [H]         115.3
fluoro           CCc1ccc2ccc(F)nc2c1           CCc1[c]c2nc(F)ccc2cc1 + [H]           115.1
acetyl           CCc1ccc2ccc(C(C)=O)nc2c1      CCc1[c]c2nc(C(C)=O)ccc2cc1 + [H]      114.8
trifluoromethyl  CCc1ccc2ccc(C(F)(F)F)nc2c1    CCc1[c]c2nc(C(F)(F)F)ccc2cc1 + [H]    115.2
methoxycarbonyl  CCc1ccc2ccc(C(=O)OC)nc2c1     CCc1[c]c2nc(C(=O)OC)ccc2cc1 + [H]     115.0
cyclopropyl      CCc1ccc2ccc(C3CC3)nc2c1       CCc1[c]c2nc(C3CC3)ccc2cc1 + [H]       114.7
ethynyl          C#Cc1ccc2ccc(CC)cc2n1         C#Cc1ccc2ccc(CC)[c]c2n1 + [H]         115.0

Oxidation of the C(=O)-H group with hydrogen peroxide with OO:

substituent      molecule                          product                                  reaction enthalpy (kcal/mol)
4-methoxyphenyl  COCC(CC=O)c1ccc(OC)cc1            COCC(CC(=O)O)c1ccc(OC)cc1 + O            -89.2
trimethylsilyl   COCC(CC=O)[Si](C)(C)C             COCC(CC(=O)O)[Si](C)(C)C + O             -88.7
H                COCCCC=O                          COCCCC(=O)O + O                          -88.4
methoxy          COCC(CC=O)OC                      COCC(CC(=O)O)OC + O                      -89.4
allyl            C=CCC(CC=O)COC                    C=CCC(COC)CC(=O)O + O                    -87.9
methylthio       COCC(CC=O)SC                      COCC(CC(=O)O)SC + O                      -88.9
4-nitrophenyl    COCC(CC=O)c1ccc([N+](=O)[O-])cc1  COCC(CC(=O)O)c1ccc([N+](=O)[O-])cc1 + O  -88.6